**Conformers, computed (gas phase, atoms numbered as in the SMILES, hydrogens last, machine-learned potential, ±0.4 kJ/mol)**

C(=N/[C@@H]1CCSC1)/N1CC[C@@H]2COCC[C@@H]21:

conformer	shape	ΔE (kJ/mol)
1	C1-N2-C3-C4 175°; N2-C1-N8-C9 40°; C10 on C11 equatorial; N8 on C16 axial	0.00
2	C1-N2-C3-C4 -115°; N2-C1-N8-C9 45°; C10 on C11 equatorial; N8 on C16 axial	2.99
3	C1-N2-C3-C4 -166°; N2-C1-N8-C9 20°; C10 on C11 axial; N8 on C16 equatorial	3.61
4	C1-N2-C3-C4 -134°; N2-C1-N8-C9 178°; C10 on C11 axial; N8 on C16 equatorial	4.64
5	C1-N2-C3-C4 -83°; N2-C1-N8-C9 175°; C10 on C11 axial; N8 on C16 equatorial	9.24

C(=N/[C@@H]1CCSC1)/N1CC[C@@H]2COCC[C@H]21:

conformer	shape	ΔE (kJ/mol)
1	C1-N2-C3-C4 -130°; N2-C1-N8-C9 -44°; C10 on C11 equatorial; N8 on C16 equatorial	0.00
2	C1-N2-C3-C4 -70°; N2-C1-N8-C9 -40°; C10 on C11 equatorial; N8 on C16 equatorial	2.67
3	C1-N2-C3-C4 -114°; N2-C1-N8-C9 159°; C10 on C11 equatorial; N8 on C16 equatorial	16.03
4	C1-N2-C3-C4 -105°; N2-C1-N8-C9 -177°; C10 on C11 equatorial; N8 on C16 equatorial	19.07

C(=N/[C@@H]1CCSC1)/N1CC[C@H]2COCC[C@H]21:

conformer	shape	ΔE (kJ/mol)
1	C1-N2-C3-C4 -132°; N2-C1-N8-C9 -42°; C10 on C11 equatorial; N8 on C16 axial	0.00
2	C1-N2-C3-C4 -71°; N2-C1-N8-C9 176°; C10 on C11 axial; N8 on C16 equatorial	5.00
3	C1-N2-C3-C4 -137°; N2-C1-N8-C9 169°; C10 on C11 axial; N8 on C16 equatorial	7.02
4	C1-N2-C3-C4 -142°; N2-C1-N8-C9 -44°	19.20
5	C1-N2-C3-C4 -143°; N2-C1-N8-C9 -41°	19.22

C(=N\[C@@H]1CCSC1)/c1ccccn1:

conformer	shape	ΔE (kJ/mol)
1	C1-N2-C3-C4 -124°; N2-C1-C8-C9 0°	0.00
2	C1-N2-C3-C4 -124°; N2-C1-C8-C9 2°	0.43
3	C1-N2-C3-C4 109°; N2-C1-C8-C9 1°	4.54
4	C1-N2-C3-C4 62°; N2-C1-C8-C9 -1°	14.45

C(=N/[C@@H]1CCS[C@@H]2CCCC[C@H]2CC1)/c1nnn[nH]1:

conformer	shape	ΔE (kJ/mol)
1	C1-N2-C3-C4 -87°; N2-C1-C15-N16 -178°; S6 on C7 equatorial; C13 on C12 equatorial	0.00
2	C1-N2-C3-C4 -151°; N2-C1-C15-N16 -12°; S6 on C7 equatorial; C13 on C12 equatorial	10.68
3	C1-N2-C3-C4 -150°; N2-C1-C15-N16 172°; S6 on C7 equatorial; C13 on C12 equatorial	12.82
4	C1-N2-C3-C4 -149°; N2-C1-C15-N16 -14°; S6 on C7 equatorial; C13 on C12 equatorial	14.50

C(=N/[C@@H]1CCS[C@H]2CCCC[C@@H]2CC1)/c1nnn[nH]1:

conformer	shape	ΔE (kJ/mol)
1	C1-N2-C3-C4 -143°; N2-C1-C15-N16 -16°; S6 on C7 equatorial; C13 on C12 equatorial	0.00
2	C1-N2-C3-C4 -90°; N2-C1-C15-N16 13°; S6 on C7 equatorial; C13 on C12 equatorial	3.05
3	C1-N2-C3-C4 -145°; N2-C1-C15-N16 -15°	21.95
4	C1-N2-C3-C4 -145°; N2-C1-C15-N16 163°	22.56
5	C1-N2-C3-C4 -89°; N2-C1-C15-N16 13°	23.54